Computed positions (Å) and forces (eV/Å, ±0.009), one bond to hydrogen stretched or pressed. Atoms in the order of the SMILES, hydrogens last

molecule,bond,relaxed length (Å),length (Å),"force on H, away from its neighbour (eV/Å)",energy above the relaxed shape (eV)
CC(=O)CCSC(=O)COC(F)(F)F,C5–H20,1.087,1.000,3.738,0.148
Cc1ccc([C@@H]2CC[C@H](C(N)=O)C2=O)cc1,C7–H24,1.092,1.201,-2.635,0.161

CC(=O)CCSC(=O)COC(F)(F)F

{"atoms": ["C", "C", "O", "C", "C", "S", "C", "O", "C", "O", "C", "F", "F", "F", "H", "H", "H", "H", "H", "H", "H", "H", "H"],
 "positions": [[-0.03, -0.679, -3.359], [-0.957, -0.015, -2.379], [-1.285, 1.147, -2.482], [-1.472, -0.882, -1.247], [-2.109, -0.076, -0.134], [-0.901, 0.94, 0.748], [-0.259, -0.316, 1.796], [-0.632, -1.466, 1.811], [0.814, 0.136, 2.773], [1.313, 1.441, 2.488], [2.49, 1.468, 1.841], [3.487, 0.994, 2.596], [2.478, 0.732, 0.725], [2.762, 2.716, 1.527], [0.933, -0.843, -2.875], [0.106, -0.046, -4.231], [-0.415, -1.655, -3.654], [-2.212, -1.563, -1.681], [-0.67, -1.513, -0.863], [-2.55, -0.672, 0.537], [-2.83, 0.631, -0.535], [1.609, -0.607, 2.78], [0.367, 0.182, 3.762]],
 "forces": [[0.011, 0.02, -0.004], [-0.022, 0.029, 0.007], [0.017, -0.048, -0.004], [0.032, 0.051, -0.05], [1.574, 2.115, -2.404], [0.036, 0.057, -0.013], [0.013, 0.002, 0.014], [-0.018, -0.009, -0.013], [-0.003, -0.017, -0.03], [0.006, 0.013, 0.0], [-0.009, -0.005, 0.023], [0.005, -0.005, 0.003], [0.004, 0.002, -0.008], [-0.004, 0.008, -0.011], [-0.009, 0.003, -0.004], [0.007, -0.001, 0.003], [-0.005, -0.017, -0.001], [-0.011, -0.011, 0.002], [0.002, 0.002, 0.001], [-1.645, -2.226, 2.513], [0.028, 0.034, -0.037], [-0.007, 0.005, 0.004], [-0.003, 0.0, 0.011]]}

Cc1ccc([C@@H]2CC[C@H](C(N)=O)C2=O)cc1

{"atoms": ["C", "C", "C", "C", "C", "C", "C", "C", "C", "C", "N", "O", "C", "O", "C", "C", "H", "H", "H", "H", "H", "H", "H", "H", "H", "H", "H", "H", "H", "H", "H"],
 "positions": [[-1.972, -4.303, -1.002], [-1.609, -2.897, -0.619], [-0.34, -2.385, -0.893], [-0.007, -1.079, -0.566], [-0.936, -0.241, 0.053], [-0.569, 1.17, 0.406], [-0.191, 2.092, -0.76], [0.642, 3.203, -0.113], [1.494, 2.467, 0.913], [2.811, 1.948, 0.319], [3.554, 1.222, 1.193], [3.157, 2.197, -0.818], [0.641, 1.27, 1.334], [0.912, 0.518, 2.239], [-2.2, -0.75, 0.334], [-2.533, -2.058, 0.001], [-2.764, -4.691, -0.364], [-2.323, -4.347, -2.032], [-1.111, -4.966, -0.918], [0.398, -3.021, -1.365], [0.988, -0.713, -0.787], [-1.396, 1.628, 0.963], [-1.065, 2.463, -1.29], [0.49, 1.488, -1.544], [1.255, 3.738, -0.832], [-0.01, 3.913, 0.398], [1.748, 3.049, 1.799], [3.097, 0.834, 2.002], [4.354, 0.745, 0.818], [-2.932, -0.118, 0.824], [-3.521, -2.435, 0.233]],
 "forces": [[0.025, -0.016, 0.032], [-0.015, 0.03, 0.008], [-0.01, -0.031, -0.008], [-0.001, 0.024, 0.021], [-0.034, -0.048, -0.002], [0.073, -0.017, -0.065], [1.333, -1.188, -1.502], [0.079, -0.099, -0.052], [-0.002, 0.004, -0.007], [0.018, 0.009, -0.063], [-0.02, 0.023, -0.027], [-0.003, -0.003, 0.073], [0.028, 0.021, -0.024], [-0.003, -0.014, 0.016], [0.012, 0.062, 0.019], [-0.001, -0.057, -0.009], [0.0, 0.001, -0.003], [-0.005, -0.002, -0.023], [-0.022, 0.015, -0.005], [0.005, 0.0, -0.002], [-0.005, 0.0, 0.0], [-0.006, 0.012, -0.017], [0.05, -0.046, -0.075], [-1.49, 1.335, 1.715], [-0.003, 0.004, 0.001], [-0.026, 0.004, -0.004], [-0.008, 0.003, 0.002], [-0.004, -0.012, 0.017], [0.013, -0.005, 0.002], [0.012, -0.018, -0.012], [0.01, 0.008, -0.003]]}